Conformers of CC/C(=N\C1CCC1)O/N=C(\C)c1nc(C(=O)Cl)c(Cl)s1 (computed, gas phase, atoms numbered as in the SMILES, hydrogens last, ±0.1 kcal/mol)

conformer: shape | energy above the lowest (kcal/mol)
1: C1-C2-C3-N4 -82°; C3-N4-C5-C6 -144°; C2-C3-O9-N10 -169°; C3-O9-N10-C11 -171°; N10-C11-C13-N14 179° | 0.00
2: C1-C2-C3-N4 -88°; C3-N4-C5-C6 -129°; C2-C3-O9-N10 -165°; C3-O9-N10-C11 -170°; N10-C11-C13-N14 179° | 0.04
3: C1-C2-C3-N4 99°; C3-N4-C5-C6 -85°; C2-C3-O9-N10 163°; C3-O9-N10-C11 165°; N10-C11-C13-N14 180° | 0.21
4: C1-C2-C3-N4 -97°; C3-N4-C5-C6 162°; C2-C3-O9-N10 -5°; C3-O9-N10-C11 -179°; N10-C11-C13-N14 180° | 0.45
5: C1-C2-C3-N4 -94°; C3-N4-C5-C6 -96°; C2-C3-O9-N10 -164°; C3-O9-N10-C11 -91°; N10-C11-C13-N14 177° | 1.62